Conformers of CCO/C=C/CC(=O)O (calculated, isolated molecules, atoms numbered as in the SMILES, hydrogens last, from a machine-learned potential, ±0.4 kJ/mol)

{"conformer": "1", "shape": "C1-C2-O3-C4 178°; C2-O3-C4-C5 1°; C4-C5-C6-C7 124°; C5-C6-C7-O8 13°; C6-C7-O9-H19 -178°", "delta_e_kj_per_mol": 0.00}
{"conformer": "2", "shape": "C1-C2-O3-C4 -179°; C2-O3-C4-C5 -1°; C4-C5-C6-C7 -114°; C5-C6-C7-O8 119°; C6-C7-O9-H19 179°", "delta_e_kj_per_mol": 1.68}
{"conformer": "3", "shape": "C1-C2-O3-C4 78°; C2-O3-C4-C5 3°; C4-C5-C6-C7 124°; C5-C6-C7-O8 11°; C6-C7-O9-H19 -178°", "delta_e_kj_per_mol": 4.65}
{"conformer": "4", "shape": "C1-C2-O3-C4 -82°; C2-O3-C4-C5 1°; C4-C5-C6-C7 124°; C5-C6-C7-O8 13°; C6-C7-O9-H19 -178°", "delta_e_kj_per_mol": 5.98}
{"conformer": "5", "shape": "C1-C2-O3-C4 81°; C2-O3-C4-C5 0°; C4-C5-C6-C7 -114°; C5-C6-C7-O8 119°; C6-C7-O9-H19 179°", "delta_e_kj_per_mol": 7.70}